# Geometry, computed (isolated molecules, Å, at the energy minimum)

14
C4H6F3N
F -2.0760 -0.6378 -2.2744
H 2.3067 -0.1306 1.1270
F -0.0192 -0.4185 -2.8805
C 1.2694 0.0858 0.8820
C -0.5278 -0.1769 -0.5893
N 0.8453 -0.4249 -0.2013
H -0.7347 0.8843 -0.7381
C -0.8063 -0.8653 -1.9024
F -0.6461 -2.1858 -1.8216
H -0.4958 1.1372 1.5801
H 0.5413 0.4644 2.8441
H 1.0517 1.8970 1.9754
C 0.5339 0.9441 1.8651
H -1.2425 -0.5730 0.1339

Structure: C/C=N\CC(F)(F)F

35
C14H19ClSi
C 0.5949 -1.1062 2.0371
C -0.2033 -0.9551 0.8098
H -0.5888 0.3773 -2.0699
H -4.2029 0.8586 0.1724
H -3.0770 -3.0005 -1.2695
H 2.0774 0.0452 3.1875
H -4.3294 -2.2106 -0.3128
H -2.0801 -1.0058 1.6981
C 2.9095 2.4798 -0.9058
C -3.6346 -2.0719 -1.1426
H 0.3711 -0.8515 -0.1072
C -3.5043 0.9284 -0.6628
H -2.8668 1.7970 -0.4938
Cl 3.2972 3.5977 -2.1711
C -1.2770 -0.4532 -2.2363
C 1.9492 -1.7718 1.9602
C -1.5428 -0.9075 0.7551
H -4.2247 -1.9065 -2.0456
H 2.2571 -2.1174 0.9835
C 1.5463 1.8587 0.9617
H 1.3048 3.6850 -0.1539
C 1.8763 -0.2948 2.1795
Si -2.4859 -0.6318 -0.8237
H 3.8808 -0.5032 0.3348
H 0.7200 2.0662 1.6290
C 3.3117 0.4108 0.2320
H 2.2517 -2.3997 2.7840
H -4.0864 1.1086 -1.5682
H 4.4557 1.1065 -1.4582
H 0.0284 -1.2562 2.9461
H -0.6846 -1.3589 -2.3733
C 3.6424 1.3100 -0.7777
C 1.8633 2.7679 -0.0376
C 2.2603 0.6670 1.1083
H -1.8095 -0.2617 -3.1693

Structure: C[Si](C)(C)/C=C/[C@H]1C[C@H]1c1ccc(Cl)cc1